Conformers (calculated, isolated molecules, atoms numbered as in the SMILES, hydrogens last, ±0.1 kcal/mol):

CCCOc1cccc(C(C)(C)C)c1:

| conformer | shape | ΔE (kcal/mol) |
| --- | --- | --- |
| 1 | C1-C2-C3-O4 63°; C2-C3-O4-C5 -178°; C3-O4-C5-C6 -1°; C8-C9-C10-C11 -179° | 0.00 |
| 2 | C1-C2-C3-O4 -63°; C2-C3-O4-C5 179°; C3-O4-C5-C6 -179°; C8-C9-C10-C11 0° | 0.10 |
| 3 | C1-C2-C3-O4 -180°; C2-C3-O4-C5 180°; C3-O4-C5-C6 0°; C8-C9-C10-C11 60° | 0.17 |
| 4 | C1-C2-C3-O4 63°; C2-C3-O4-C5 -179°; C3-O4-C5-C6 -1°; C8-C9-C10-C11 0° | 0.17 |
| 5 | C1-C2-C3-O4 180°; C2-C3-O4-C5 -180°; C3-O4-C5-C6 180°; C8-C9-C10-C11 180° | 0.44 |

CCCOc1cccc(C(C)=O)c1:

| conformer | shape | ΔE (kcal/mol) |
| --- | --- | --- |
| 1 | C1-C2-C3-O4 64°; C2-C3-O4-C5 -179°; C3-O4-C5-C6 179°; C8-C9-C10-C11 1° | 0.00 |
| 2 | C1-C2-C3-O4 180°; C2-C3-O4-C5 180°; C3-O4-C5-C6 -180°; C8-C9-C10-C11 -1° | 0.14 |
| 3 | C1-C2-C3-O4 63°; C2-C3-O4-C5 -179°; C3-O4-C5-C6 0°; C8-C9-C10-C11 -180° | 0.81 |
| 4 | C1-C2-C3-O4 180°; C2-C3-O4-C5 180°; C3-O4-C5-C6 0°; C8-C9-C10-C11 180° | 0.95 |
| 5 | C1-C2-C3-O4 63°; C2-C3-O4-C5 -179°; C3-O4-C5-C6 -1°; C8-C9-C10-C11 0° | 0.95 |